Calculated conformers (isolated molecules, atoms numbered as in the SMILES, hydrogens last, ±0.4 kJ/mol)

**CC(C)(C)[C@H]1N[C@H]2[C@H](NC/N=C/C3CC3)CC[C@@]2(Cl)N1**

conformer: shape | ΔE (kJ/mol)
1: C1-C2-C5-N6 -55°; C7-C8-N9-C10 65°; C8-N9-C10-N11 -110°; N9-C10-N11-C12 -8°; N11-C12-C13-C14 -45° | 0.0
2: C1-C2-C5-N6 63°; C7-C8-N9-C10 166°; C8-N9-C10-N11 -64°; N9-C10-N11-C12 -124°; N11-C12-C13-C14 -145° | 0.5
3: C1-C2-C5-N6 -175°; C7-C8-N9-C10 76°; C8-N9-C10-N11 165°; N9-C10-N11-C12 118°; N11-C12-C13-C14 145° | 2.4
4: C1-C2-C5-N6 -180°; C7-C8-N9-C10 66°; C8-N9-C10-N11 59°; N9-C10-N11-C12 -131°; N11-C12-C13-C14 146° | 5.1
5: C1-C2-C5-N6 64°; C7-C8-N9-C10 169°; C8-N9-C10-N11 -163°; N9-C10-N11-C12 -118°; N11-C12-C13-C14 -145° | 5.8

**CC(C)(C)[C@H]1N[C@H]2[C@@H](NC/N=C/C3CC3)CC[C@@]2(Cl)N1**

1: C1-C2-C5-N6 -177°; C7-C8-N9-C10 -73°; C8-N9-C10-N11 -63°; N9-C10-N11-C12 -130°; N11-C12-C13-C14 -147°; hydrogen bond N6-H···N9 2.21 Å | 0.0
2: C1-C2-C5-N6 65°; C7-C8-N9-C10 -74°; C8-N9-C10-N11 -64°; N9-C10-N11-C12 -130°; N11-C12-C13-C14 35°; hydrogen bond N6-H···N9 2.21 Å | 0.6
3: C1-C2-C5-N6 65°; C7-C8-N9-C10 -179°; C8-N9-C10-N11 59°; N9-C10-N11-C12 125°; N11-C12-C13-C14 -146° | 3.6
4: C1-C2-C5-N6 -56°; C7-C8-N9-C10 -174°; C8-N9-C10-N11 -67°; N9-C10-N11-C12 -119°; N11-C12-C13-C14 31° | 7.1
5: C1-C2-C5-N6 66°; C7-C8-N9-C10 -176°; C8-N9-C10-N11 167°; N9-C10-N11-C12 123°; N11-C12-C13-C14 29° | 11.6

**CC(C)(C)[C@H]1N[C@@H]2CCSC[C@H]21**

1: C1-C2-C5-N6 -51°; N6 on C7 equatorial; C5 on C12 equatorial | 0.0
2: C1-C2-C5-N6 -172°; N6 on C7 equatorial; C5 on C12 equatorial | 4.2
3: C1-C2-C5-N6 69° | 12.5
4: C1-C2-C5-N6 70° | 17.9

**CC(C)(C)[C@H]1N[C@@H]2CCSC[C@@H]21**

1: C1-C2-C5-N6 68° | 0.0
2: C1-C2-C5-N6 -172° | 1.6
3: C1-C2-C5-N6 -53° | 1.9
4: C1-C2-C5-N6 66° | 7.4

**CC(C)(C)[C@@H]1NC[C@H]([C@](C)(C#N)CO)CN1**

1: C1-C2-C5-N6 -63°; C7-C8-C9-C10 79°; C8-C9-C13-O14 -174°; C9-C13-O14-H36 -71°; C2 on C5 equatorial; C9 on C8 axial | 0.0
2: C1-C2-C5-N6 57°; C7-C8-C9-C10 -50°; C8-C9-C13-O14 59°; C9-C13-O14-H36 68°; C2 on C5 equatorial; C9 on C8 axial | 1.0
3: C1-C2-C5-N6 -64°; C7-C8-C9-C10 176°; C8-C9-C13-O14 71°; C9-C13-O14-H36 159°; C2 on C5 equatorial; C9 on C8 axial; hydrogen bond N6-H···O14 2.03 Å | 5.8
4: C1-C2-C5-N6 58°; C7-C8-C9-C10 79°; C8-C9-C13-O14 -171°; C9-C13-O14-H36 -150°; C2 on C5 equatorial; C9 on C8 axial | 6.7
5: C1-C2-C5-N6 178°; C7-C8-C9-C10 -46°; C8-C9-C13-O14 -177°; C9-C13-O14-H36 -161°; C2 on C5 equatorial; C9 on C8 axial | 12.5

**CC(C)(C)[C@@H]1NC[C@@H]([C@](C)(C#N)CO)CN1**

1: C1-C2-C5-N6 176°; C7-C8-C9-C10 176°; C8-C9-C13-O14 180°; C9-C13-O14-H36 -70°; C2 on C5 equatorial; C9 on C8 equatorial | 0.0
2: C1-C2-C5-N6 -63°; C7-C8-C9-C10 -174°; C8-C9-C13-O14 -56°; C9-C13-O14-H36 -174°; C2 on C5 equatorial; C9 on C8 equatorial | 2.3
3: C1-C2-C5-N6 -54°; C7-C8-C9-C10 60°; C8-C9-C13-O14 -76°; C9-C13-O14-H36 -82°; C2 on C5 equatorial; C9 on C8 equatorial | 11.3
4: C1-C2-C5-N6 64°; C7-C8-C9-C10 -64°; C8-C9-C13-O14 -68°; C9-C13-O14-H36 72°; hydrogen bond O14-H···N6 1.84 Å | 12.4